Electron affinities of radicals (computed, isolated molecules, 298.15 K, ±0.02 eV):

| radical | anion | electron affinity (eV) |
| --- | --- | --- |
| [CH2]C(=O)Nc1cc(SC)on1 | [CH2-]C(=O)Nc1cc(SC)on1 | 2.183 |
| [CH2]C(=O)Oc1cc(SC)no1 | [CH2-]C(=O)Oc1cc(SC)no1 | 2.667 |
| CSc1cc([O])no1 | CSc1cc([O-])no1 | 2.755 |
| CSc1cc([N]C(C)=O)no1 | CSc1cc([N-]C(C)=O)no1 | 3.168 |
| CSc1cc(C([O])=O)on1 | CSc1cc(C(=O)[O-])on1 | 4.138 |